Computed reaction enthalpies from bond strengths (gas phase, 298.15 K, bond dissociation enthalpies in kcal/mol, ±0.5 kcal/mol)

CC(=O)c1ccc(C(C)C)[nH]1 + hydrogen bromide (Br) -> CC(=O)Br + CC(C)c1ccc[nH]1
Broken: C-C in CC(=O)c1ccc(C(C)C)[nH]1 111.4, Br-H in hydrogen bromide (Br) 87.2
Formed: C-Br in CC(=O)Br 69.3, C-H in CC(C)c1ccc[nH]1 119.3
ΔH = 198.6 - 188.6 = 10.0 kcal/mol

CC(=O)c1ccc[nH]1 + chloromethane (CCl) -> Cc1ccc[nH]1 + acetyl chloride (CC(=O)Cl)
Broken: C-C in CC(=O)c1ccc[nH]1 110.8, C-Cl in chloromethane (CCl) 83.6
Formed: C-C in Cc1ccc[nH]1 110.9, C-Cl in acetyl chloride (CC(=O)Cl) 84.2
ΔH = 194.4 - 195.1 = -0.7 kcal/mol

CC(C)(C)c1ccc(CO)[nH]1 + ammonia (N) -> CC(C)(C)c1ccc(N)[nH]1 + methanol (CO)
Broken: C-C in CC(C)(C)c1ccc(CO)[nH]1 108.1, N-H in ammonia (N) 107.2
Formed: C-N in CC(C)(C)c1ccc(N)[nH]1 108.2, C-H in methanol (CO) 96.0
ΔH = 215.3 - 204.2 = 11.1 kcal/mol

CC(C)(C)c1ccc(Cl)[nH]1 + chloromethane (CCl) -> Cc1ccc(Cl)[nH]1 + CC(C)(C)Cl
Broken: C-C in CC(C)(C)c1ccc(Cl)[nH]1 108.0, C-Cl in chloromethane (CCl) 83.6
Formed: C-C in Cc1ccc(Cl)[nH]1 111.5, C-Cl in CC(C)(C)Cl 85.4
ΔH = 191.6 - 196.9 = -5.3 kcal/mol